Computed geometry (gas phase, Å, at the energy minimum)

18
C7H9ClO
C 2.5031 2.2272 0.5162
O 1.8334 2.7428 1.6485
C -1.3059 -0.9060 -0.1545
H 3.5259 1.9281 0.7691
H 2.5855 3.0592 -0.1845
C -0.0677 -0.4757 -0.4649
C 0.5793 0.6420 0.1878
H 2.3477 0.5873 -0.9405
C -1.9463 -2.0223 -0.8123
H 1.8049 2.0522 2.3136
C 1.8022 1.0796 -0.1413
H 0.4863 -0.9839 -1.2478
Cl -3.9504 -3.7564 -1.2704
H -1.8631 -0.3978 0.6256
H -3.7845 -1.9547 0.2653
H 0.0292 1.1489 0.9726
H -1.3991 -2.5438 -1.5878
C -3.1805 -2.4267 -0.4947

Structure: OC/C=C/C=C/C=C/Cl